## Computed conformers (gas phase, atoms numbered as in the SMILES, hydrogens last, ±0.4 kJ/mol)

### C[Si](C)(C)[C@]1(CCCc2ccco2)O[C@@H](C(N)=O)[C@H]1S(N)(=O)=O

conformer: shape | relative energy (kJ/mol)
1: C1-Si2-C5-C6 164°; Si2-C5-C6-C7 56°; C5-C6-C7-C8 166°; C6-C7-C8-C9 175°; C7-C8-C9-C10 107°; hydrogen bond N21-H···O18 2.02 Å | 0.0
2: C1-Si2-C5-C6 -167°; Si2-C5-C6-C7 -51°; C5-C6-C7-C8 -64°; C6-C7-C8-C9 180°; C7-C8-C9-C10 -114°; hydrogen bond N21-H···O18 2.00 Å | 0.6
3: C1-Si2-C5-C6 164°; Si2-C5-C6-C7 56°; C5-C6-C7-C8 172°; C6-C7-C8-C9 62°; C7-C8-C9-C10 48°; hydrogen bond N21-H···O18 2.03 Å | 2.5
4: C1-Si2-C5-C6 -48°; Si2-C5-C6-C7 -54°; C5-C6-C7-C8 -172°; C6-C7-C8-C9 -177°; C7-C8-C9-C10 -114°; hydrogen bond N21-H···O18 2.09 Å | 3.9
5: C1-Si2-C5-C6 -48°; Si2-C5-C6-C7 -50°; C5-C6-C7-C8 -65°; C6-C7-C8-C9 179°; C7-C8-C9-C10 -115°; hydrogen bond N21-H···O18 2.08 Å | 4.0

### C[Si](C)(C)[C@]1(CCCc2ccco2)O[C@@H](C(N)=O)[C@@H]1S(N)(=O)=O

1: C1-Si2-C5-C6 41°; Si2-C5-C6-C7 72°; C5-C6-C7-C8 159°; C6-C7-C8-C9 -59°; C7-C8-C9-C10 126°; hydrogen bond N21-H···O18 2.20 Å | 0.0
2: C1-Si2-C5-C6 155°; Si2-C5-C6-C7 69°; C5-C6-C7-C8 177°; C6-C7-C8-C9 60°; C7-C8-C9-C10 -122°; hydrogen bond N21-H···O18 2.19 Å | 0.3
3: C1-Si2-C5-C6 -80°; Si2-C5-C6-C7 66°; C5-C6-C7-C8 169°; C6-C7-C8-C9 175°; C7-C8-C9-C10 111°; hydrogen bond N21-H···O18 2.20 Å | 5.4
4: C1-Si2-C5-C6 43°; Si2-C5-C6-C7 69°; C5-C6-C7-C8 147°; C6-C7-C8-C9 -65°; C7-C8-C9-C10 -50°; hydrogen bond N21-H···O18 2.16 Å | 7.6
5: C1-Si2-C5-C6 -70°; Si2-C5-C6-C7 176°; C5-C6-C7-C8 66°; C6-C7-C8-C9 57°; C7-C8-C9-C10 -96°; hydrogen bond N21-H···O18 2.18 Å | 11.6

### O=C(c1ccn[nH]1)[C@H]1C[C@@H](Cl)CN1

1: O1-C2-C3-C4 -177°; O1-C2-C8-C9 -113° | 0.0
2: O1-C2-C3-C4 -7°; O1-C2-C8-C9 101°; hydrogen bond N7-H···N13 2.18 Å | 2.8
3: O1-C2-C3-C4 9°; O1-C2-C8-C9 29°; hydrogen bond N7-H···N13 2.08 Å | 5.6
4: O1-C2-C3-C4 -13°; O1-C2-C8-C9 85°; hydrogen bond N7-H···N13 2.08 Å | 5.6

### FC(F)CCCc1ccc(C(F)(F)F)cc1

1: F1-C2-C4-C5 62°; C2-C4-C5-C6 180°; C4-C5-C6-C7 -63°; C5-C6-C7-C8 -75°; C9-C10-C11-F12 -87° | 0.0
2: F1-C2-C4-C5 -179°; C2-C4-C5-C6 -179°; C4-C5-C6-C7 63°; C5-C6-C7-C8 -103°; C9-C10-C11-F12 -150° | 0.0
3: F1-C2-C4-C5 178°; C2-C4-C5-C6 180°; C4-C5-C6-C7 180°; C5-C6-C7-C8 85°; C9-C10-C11-F12 151° | 1.0
4: F1-C2-C4-C5 68°; C2-C4-C5-C6 -71°; C4-C5-C6-C7 -60°; C5-C6-C7-C8 -71°; C9-C10-C11-F12 -31° | 1.4
5: F1-C2-C4-C5 -59°; C2-C4-C5-C6 -180°; C4-C5-C6-C7 180°; C5-C6-C7-C8 89°; C9-C10-C11-F12 -31° | 1.5

### C=C[C@H](OC/C=C\CCl)[Si](C)(C)C

1: C1-C2-C3-O4 -139°; C2-C3-O4-C5 71°; C3-O4-C5-C6 77°; O4-C5-C6-C7 -109°; C6-C7-C8-Cl9 123° | 0.0
2: C1-C2-C3-O4 19°; C2-C3-O4-C5 73°; C3-O4-C5-C6 71°; O4-C5-C6-C7 -106°; C6-C7-C8-Cl9 118° | 0.4
3: C1-C2-C3-O4 -136°; C2-C3-O4-C5 58°; C3-O4-C5-C6 66°; O4-C5-C6-C7 28°; C6-C7-C8-Cl9 -121° | 3.8
4: C1-C2-C3-O4 16°; C2-C3-O4-C5 78°; C3-O4-C5-C6 -172°; O4-C5-C6-C7 120°; C6-C7-C8-Cl9 104° | 6.7
5: C1-C2-C3-O4 17°; C2-C3-O4-C5 76°; C3-O4-C5-C6 70°; O4-C5-C6-C7 63°; C6-C7-C8-Cl9 119° | 7.5

### C#CC[C@H](C=C)O/C=C\c1ccc(N)cc1

1: C2-C3-C4-C5 -65°; C3-C4-C5-C6 -125°; C3-C4-O7-C8 -78°; C4-O7-C8-C9 168°; C8-C9-C10-C11 -3° | 0.0
2: C2-C3-C4-C5 -65°; C3-C4-C5-C6 117°; C3-C4-O7-C8 -170°; C4-O7-C8-C9 -173°; C8-C9-C10-C11 -2° | 0.5
3: C2-C3-C4-C5 60°; C3-C4-C5-C6 120°; C3-C4-O7-C8 -168°; C4-O7-C8-C9 -165°; C8-C9-C10-C11 -179° | 1.1
4: C2-C3-C4-C5 58°; C3-C4-C5-C6 119°; C3-C4-O7-C8 -169°; C4-O7-C8-C9 180°; C8-C9-C10-C11 -174° | 1.2
5: C2-C3-C4-C5 61°; C3-C4-C5-C6 -124°; C3-C4-O7-C8 -75°; C4-O7-C8-C9 160°; C8-C9-C10-C11 -8° | 4.6